Computed geometry (isolated molecules, Å, at the energy minimum):

21
C5H9ClN2O2S2
H -0.4408 -0.1534 -1.2841
H -0.2268 -2.0377 1.0756
H 2.1253 -1.5071 -0.3479
C 0.0679 -0.9740 -0.7779
S -0.2077 -2.4999 -1.6958
C 1.5394 0.3531 0.4882
S -2.1156 -0.7184 1.0051
N 0.5465 -0.0961 1.3520
H -3.3459 1.2248 0.5484
C 1.5524 -0.6356 -0.6632
H -1.6196 1.5975 0.5123
C -2.3746 0.8778 0.2051
N 1.2377 1.7991 -0.0404
H 1.9912 -0.2101 -1.5588
Cl 3.1340 0.5656 1.2610
H 0.1786 0.5595 2.0221
H -1.5298 -2.5333 -1.4816
O 1.6582 2.1042 -1.1388
H -2.3985 0.7898 -0.8782
C -0.3722 -1.0262 0.6894
O 0.6004 2.5203 0.7076
SMILES: CS[C@@H]1N[C@](Cl)([N+](=O)[O-])C[C@H]1S

40
C11H17F3N4O4S
O -2.2171 -0.0955 -2.2777
H -3.9511 0.6646 -2.9972
H -1.5533 -1.2040 1.6590
H 1.4328 -0.5614 3.0164
H -0.4492 -3.4416 -2.6293
C -2.9420 2.2132 -1.9404
C -2.2128 2.5421 -0.6762
H -1.2633 0.3253 2.5068
C -1.1437 -0.2035 1.5621
O -1.9484 0.4221 0.5507
C 0.1010 -2.5741 -2.2748
S -0.4052 -2.2929 -0.5699
H 1.1663 -2.7840 -2.3451
N -1.1614 2.5086 1.3060
H 0.7044 0.7894 1.1627
C 0.3141 -0.2302 1.1581
F 5.2815 0.9003 1.5932
C 1.2215 -1.0578 2.0739
F 5.1881 -1.1890 2.1108
O 0.7031 -2.3299 2.3975
H -3.9386 0.4245 -1.2517
H 3.0320 -2.0937 1.4372
N 2.0426 -1.0570 -0.1222
H 2.4917 -1.6165 -0.8244
F 4.8876 -0.5852 0.0780
H -2.3193 2.4972 -2.7900
H -3.8437 2.8276 -1.9885
C 4.6429 -0.2297 1.3481
H -0.8498 4.5227 1.2140
O 3.3444 -0.0549 1.5988
N -1.8524 3.7977 -0.4021
H 0.4912 -2.7973 1.5787
C -1.7757 1.7508 0.4060
C 2.4878 -1.1762 1.2233
C -3.3379 0.7554 -2.1014
C 0.6272 -0.8079 -0.2269
N -1.2431 3.7180 0.7640
H -0.1672 -1.7103 -2.8796
H 0.4068 -0.1066 -1.0322
H -1.9918 -0.4601 -1.4153
SMILES: CS[C@@H]1N[C@@H](OC(F)(F)F)[C@H](O)[C@@H]1COc1n[nH]nc1CCO

40
C11H17F3N4O4S
H 2.8799 3.6213 0.6683
H -3.6727 -1.7679 -1.0901
C -2.5673 -3.9141 -1.0844
H -1.7025 0.3132 3.2635
H -1.4114 1.0208 0.5679
C -0.6474 0.4352 3.0281
C 3.0604 0.9039 0.4047
O -2.5366 0.2540 -2.4178
H -0.0625 0.1362 3.8952
H -0.7558 1.7384 -1.7470
C 3.0724 1.7113 1.6618
C 2.1128 0.7865 -0.6313
N 2.5116 -0.1089 -1.5214
F -2.7342 -3.7933 -2.4146
N 3.6766 -0.5069 -1.0186
H 0.7904 2.6673 0.7199
H -0.4204 1.4719 2.7869
C -0.6625 -0.2868 -1.0196
C 2.4772 3.1101 1.5484
F -1.8261 -4.9829 -0.8592
H -3.2232 -0.0948 -2.9897
C -1.8201 -0.8301 -1.8586
C -1.2668 -0.0442 0.3764
C -2.6449 -1.5577 -0.7989
H 0.4255 0.7186 -2.5921
C -0.0246 0.9462 -1.6271
F -3.7895 -4.1402 -0.5801
H 4.2369 -1.2006 -1.4762
H -1.4784 -1.5184 -2.6311
N -2.5663 -0.7117 0.3212
O 1.0610 3.1145 1.5293
H 2.5255 1.1763 2.4417
H 4.1117 1.7861 1.9839
H -2.8776 -1.1189 1.1897
H 0.0839 -1.0795 -0.9466
N 4.0530 0.0630 0.1105
S -0.1456 -0.6466 1.6731
O 0.9707 1.4935 -0.7501
H 2.7641 3.6856 2.4263
O -1.9774 -2.8506 -0.5425
SMILES: CS[C@@H]1N[C@H](OC(F)(F)F)[C@@H](O)[C@H]1COc1n[nH]nc1CCO

20
C5H11FNPS
C -1.0790 -0.1112 0.5970
F 3.2161 0.3802 -0.7299
H 1.3874 1.8844 -1.7388
C 0.3467 -0.0212 0.1972
H -3.5811 -0.4188 2.0738
N -0.1114 -1.0749 1.1281
C 0.7693 1.1798 -2.2915
H 1.1440 1.0961 -3.3109
H -1.7785 -0.4807 -0.1454
C -2.7870 -0.0013 2.6889
P 0.7659 -0.4788 -1.5115
H 2.7611 -1.5812 -0.6679
H -3.2289 0.6002 3.4793
H -0.2533 1.5502 -2.3342
H -0.2173 -1.9480 0.6168
H 3.0357 -0.8924 -2.2809
C 2.5796 -0.7159 -1.3059
H -2.1894 -0.7958 3.1285
S -1.7265 1.0897 1.7243
H 0.9466 0.7397 0.6828
SMILES: CS[C@@H]1N[C@H]1[P@@](C)CF

20
C5H11FNPS
F 1.2343 -2.8156 -0.4474
H 2.1426 -1.3027 -1.4199
H -1.4915 0.7593 1.3257
H -1.6359 -2.6837 -2.3652
H 1.3405 -2.5154 -2.4369
H -0.4462 3.2862 2.2070
C 0.6329 3.1837 2.1275
H -1.3419 -2.8037 -0.6166
H -2.4892 -1.6060 -1.2597
H 1.0938 3.5046 3.0583
C -1.5456 -2.1193 -1.4381
C 1.2547 -1.9270 -1.5231
C 0.2430 1.1648 0.3567
N -1.1881 0.8470 0.3599
H 1.0066 3.8015 1.3147
H 0.5516 1.7824 -0.4778
P -0.2355 -0.8502 -1.6194
C -0.1995 -0.2241 0.0904
S 1.0977 1.4583 1.8772
H -0.0241 -0.9400 0.8867
SMILES: CS[C@@H]1N[C@H]1[P@](C)CF

26
C7H12F3N3S
F -3.8531 1.4026 -0.6789
H 1.8298 0.1305 -2.4152
H 2.5300 -1.5189 -0.7038
C 0.0561 0.0666 -1.0814
H -1.4909 1.2835 -1.4875
C 0.8256 -0.2600 -2.3257
N -1.3386 0.3237 -1.2048
H -1.7999 0.6952 0.8524
H -1.8775 -0.9898 0.3122
F -4.2209 0.0028 0.9232
H 1.5380 1.2513 -0.3127
H -0.0988 -2.1337 -1.5163
F -4.0140 -0.7031 -1.1005
C 2.3638 0.9259 2.8149
C -2.0652 0.0421 0.0161
H 3.2273 1.2526 3.3884
H 1.8407 1.7914 2.4194
C -3.5463 0.1794 -0.2190
N 1.6062 -1.5768 -0.2916
C 0.5810 -1.3284 -1.2807
H 1.7035 0.3524 3.4611
N 0.8007 0.6446 0.0285
S 2.9893 -0.1137 1.4812
C 1.4234 -0.5116 0.6982
H 0.2582 -0.3391 -3.2410
H 0.7316 -0.8696 1.4635
SMILES: CS[C@@H]1N[C@@H]2C[C@]2(NCC(F)(F)F)N1